Proton affinities of CC(=O)C(N)C(=O)NCC(N)=O (calculated, isolated molecules, 298.15 K, ±2 kJ/mol):

ion formed,atom,proton affinity (kJ/mol)
CC(=O)C([NH3+])C(=O)NCC(N)=O,N,933.9
CC(=O)C(N)C(=[OH+])NCC(N)=O,O,924.5